Isomers, calculated (gas phase, 298.15 K)

C12H15NO2S (±3 kJ/mol):

isomer	enthalpy above the lowest of these (kJ/mol)
CC(C)(C)[C@H]1C(=O)NC(=O)[C@@H]1c1cccs1	0
CC(=O)CCOC(=S)Cc1ccc(N)cc1	114
C=C[C@H](OC(=O)CSC)c1ccc(N)cc1	130
CS(=O)(=O)C1=CCC[C@H]1c1ccc(N)cc1	152
C=C[C@H](NC(C)=O)OC/C=C/c1cccs1	209
O=S(=O)(/C=C/C1CCC1)Nc1ccccc1	255

C2H4BN3O2 (±0.8 kJ/mol):

isomer	enthalpy above the lowest of these (kJ/mol)
[N-]=[N+]=N/C=C/B(O)O	0
[N-]=[N+]=N/C=C\B(O)O	14

C12H12N2O4 (±1.2 kJ/mol):

isomer	enthalpy above the lowest of these (kJ/mol)
CC(=O)C[C@H]1NC(=O)[C@H]1c1ccc([N+](=O)[O-])cc1	0
CC(=O)C[C@H]1NC(=O)[C@@H]1c1ccc([N+](=O)[O-])cc1	1

C9H12N6O3 (±3 kJ/mol):

isomer	enthalpy above the lowest of these (kJ/mol)
COc1cc[nH]c1N(CO)C(=O)Nc1nnc[nH]1	0
CCc1nnn([C@H](Nc2cnco2)C(=O)OC)n1	115
N#Cc1nonc1/N=C/N1COC[C@H]1[C@H](N)CO	294

C7H6BrNOS (±0.9 kJ/mol):

isomer	enthalpy above the lowest of these (kJ/mol)
O=C(CBr)/N=C/c1cccs1	0
O=C(CBr)/N=C\c1cccs1	14

C15H19BrN4O2S (±1.4 kJ/mol):

isomer	enthalpy above the lowest of these (kJ/mol)
CC(C)c1cccc(C(=O)N[C@](C)(CBr)[C@@H](O)c2nnsn2)c1	0
CC(C)c1cccc(C(=O)N[C@](C)(CBr)[C@H](O)c2nnsn2)c1	1